## Bond dissociation enthalpies of CSCOCS(C)(=O)=O (computed, gas phase, 298.15 K, machine-learned potential, ±0.02 eV)

| bond | radicals formed | bond dissociation enthalpy (eV) |
| --- | --- | --- |
| C-S | [CH3] + CS(=O)(=O)COC[S] | 3.225 |
| C-S | C[S] + [CH2]OCS(C)(=O)=O | 3.179 |
| C-O | [CH2]SC + CS(=O)(=O)C[O] | 3.568 |
| C-O | CSC[O] + [CH2]S(C)(=O)=O | 3.743 |
| C-S | [CH2]OCSC + C[S](=O)=O | 2.951 |
| C-S | CSCOC[S](=O)=O + [CH3] | 3.090 |
| C-H | [CH2]SCOCS(C)(=O)=O + [H] | 4.120 |
| C-H | CS[CH]OCS(C)(=O)=O + [H] | 4.125 |
| C-H | CSCO[CH]S(C)(=O)=O + [H] | 4.187 |
| C-H | [CH2]S(=O)(=O)COCSC + [H] | 4.540 |